## Acidities (calculated, gas phase, 298.15 K, from a machine-learned potential, ±0.6 kcal/mol)

### O=[N+]([O-])c1ccc2cccc(CO)c2c1

| ion formed | atom | deprotonation enthalpy (kcal/mol) |
| --- | --- | --- |
| O=[N+]([O-])c1ccc2cccc(C[O-])c2c1 | O | 359.5 |

### CSCC(N)S(C)(=O)=O

| ion formed | atom | deprotonation enthalpy (kcal/mol) |
| --- | --- | --- |
| [CH2-]S(=O)(=O)C(N)CSC | C | 359.5 |
| CSC[C-](N)S(C)(=O)=O | C | 364.1 |

### CC(C)c1cccc(C(=O)CC(F)(F)F)c1

| ion formed | atom | deprotonation enthalpy (kcal/mol) |
| --- | --- | --- |
| CC(C)c1cccc(C(=O)[CH-]C(F)(F)F)c1 | C | 344.7 |

### CS(=O)(=O)N1CCOC(CO)C1

| ion formed | atom | deprotonation enthalpy (kcal/mol) |
| --- | --- | --- |
| [CH2-]S(=O)(=O)N1CCOC(CO)C1 | C | 360.5 |
| CS(=O)(=O)N1CCOC(C[O-])C1 | O | 366.0 |

### CC(C)(C)c1cccc(OP(=O)(O)O)c1

| ion formed | atom | deprotonation enthalpy (kcal/mol) |
| --- | --- | --- |
| CC(C)(C)c1cccc(OP(=O)([O-])O)c1 | O | 322.1 |